One bond to hydrogen stretched or pressed: calculated positions (Å) and forces (eV/Å, ±0.009); atoms in the order of the SMILES, hydrogens last

| molecule | bond | relaxed length (Å) | length (Å) | force on H, away from its neighbour (eV/Å) | energy above the relaxed shape (eV) |
| --- | --- | --- | --- | --- | --- |
| CC(C)(C)C=C=CC#N | C3–H14 | 1.089 | 1.308 | -3.942 | 0.526 |
| C=CCC1=C[C@@H]1NC(C)=O | N7–H18 | 1.004 | 1.205 | -5.007 | 0.621 |
| CC(=O)N/C=C/Cl | C1–H9 | 1.088 | 1.307 | -4.000 | 0.535 |

## CC(C)(C)C=C=CC#N

atom x y z Fx Fy Fz
C1 0.947 1.197 1.537 -0.010 0.041 0.002
C2 0.091 0.172 0.792 0.105 -0.120 0.224
C3 0.932 -1.047 0.435 1.147 -1.346 2.796
C4 -1.087 -0.248 1.672 -0.015 -0.003 0.002
C5 -0.468 0.836 -0.449 0.018 -0.029 -0.035
C6 -0.271 0.433 -1.672 0.001 0.003 0.033
C7 -0.065 0.011 -2.900 0.012 -0.013 -0.056
C8 -0.932 -0.945 -3.519 0.008 0.014 0.013
N9 -1.617 -1.721 -4.039 -0.009 -0.011 -0.008
H10 0.365 2.084 1.789 -0.001 -0.001 -0.006
H11 1.325 0.765 2.464 -0.007 -0.016 -0.003
H12 1.798 1.508 0.931 0.003 -0.002 -0.005
H13 0.341 -1.787 -0.104 0.052 -0.108 0.161
H14 1.391 -1.603 1.526 -1.372 1.659 -3.302
H15 1.782 -0.769 -0.189 0.073 -0.081 0.169
H16 -1.711 0.609 1.925 -0.013 0.016 -0.001
H17 -0.720 -0.687 2.600 0.006 0.003 -0.011
H18 -1.707 -0.986 1.163 0.000 0.001 0.002
H19 -1.089 1.714 -0.294 0.008 -0.006 0.012
H20 0.770 0.371 -3.487 -0.006 0.000 0.011

## C=CCC1=C[C@@H]1NC(C)=O

atom x y z Fx Fy Fz
C1 0.257 -2.483 -2.719 -0.001 -0.005 -0.016
C2 -0.074 -1.693 -1.700 0.007 -0.004 0.004
C3 0.612 -1.729 -0.366 -0.004 -0.005 0.007
C4 1.254 -0.432 -0.062 -0.007 -0.034 0.017
C5 2.243 0.311 0.326 -0.002 0.008 0.004
C6 1.004 1.035 -0.086 0.089 0.121 0.012
N7 0.140 1.617 0.913 1.717 3.449 2.592
C8 -1.160 1.247 1.046 -0.004 0.301 0.285
C9 -1.948 1.985 2.102 -0.006 -0.025 0.016
O10 -1.667 0.371 0.366 0.023 -0.084 -0.096
H11 1.059 -3.205 -2.634 -0.005 0.000 0.001
H12 -0.266 -2.431 -3.663 0.003 0.002 0.008
H13 -0.876 -0.971 -1.789 -0.009 0.007 -0.003
H14 1.352 -2.529 -0.329 -0.001 0.007 0.001
H15 -0.136 -1.911 0.409 -0.004 -0.007 0.004
H16 3.250 0.423 0.680 -0.004 0.006 -0.007
H17 0.963 1.557 -1.038 -0.004 0.011 0.024
H18 0.554 2.522 1.593 -1.750 -3.742 -2.829
H19 -2.408 1.254 2.762 -0.003 0.008 -0.003
H20 -2.745 2.539 1.612 -0.010 0.004 -0.006
H21 -1.342 2.672 2.689 -0.023 -0.019 -0.016

## CC(=O)N/C=C/Cl

atom x y z Fx Fy Fz
C1 1.003 -2.028 -0.438 -0.314 -2.143 2.646
C2 -0.157 -1.069 -0.403 -0.025 -0.137 0.188
O3 -1.277 -1.378 -0.750 -0.019 0.008 -0.050
N4 0.139 0.186 0.076 0.059 -0.015 -0.009
C5 -0.831 1.176 0.193 -0.021 -0.001 -0.013
C6 -0.572 2.395 0.663 0.016 -0.003 -0.002
Cl7 -1.802 3.592 0.784 -0.004 0.002 0.005
H8 1.969 -1.530 -0.377 0.002 -0.105 0.153
H9 0.891 -2.856 0.567 0.343 2.537 -3.074
H10 0.946 -2.604 -1.357 -0.025 -0.148 0.147
H11 1.084 0.389 0.348 -0.010 -0.001 0.007
H12 -1.813 0.870 -0.133 0.006 0.005 0.007
H13 0.403 2.720 0.995 -0.007 -0.001 -0.004